# Calculated conformers of N#CCO[C@@]12CC[C@@H]3CNCCC[C@@]31[C@@H](N)NCO2 (gas phase, atoms numbered as in the SMILES, hydrogens last, ±0.004 eV)

{"conformer": "1", "shape": "C2-C3-O4-C5 -102°; C3-O4-C5-C6 67°; C14-C15-N16-H37 -87°; O4 on C5 axial; C6 on C5 equatorial; C13 on C14 axial; C8 on C14 equatorial; N16 on C15 axial; hydrogen bond N16-H···O4 2.03 Å", "delta_e_ev": 0.000}
{"conformer": "2", "shape": "C2-C3-O4-C5 148°; C3-O4-C5-C6 69°; C14-C15-N16-H37 -177°", "delta_e_ev": 0.012}
{"conformer": "3", "shape": "C2-C3-O4-C5 152°; C3-O4-C5-C6 68°; C14-C15-N16-H37 -86°; O4 on C5 axial; C6 on C5 equatorial; C13 on C14 axial; C8 on C14 equatorial; N16 on C15 axial; hydrogen bond N16-H···O4 2.06 Å", "delta_e_ev": 0.043}
{"conformer": "4", "shape": "C2-C3-O4-C5 143°; C3-O4-C5-C6 67°; C14-C15-N16-H37 -175°; O4 on C5 axial; C6 on C5 equatorial; C13 on C14 axial; C8 on C14 equatorial; N16 on C15 axial; hydrogen bond N16-H···O4 2.09 Å", "delta_e_ev": 0.099}